Computed bonds broken and formed (gas phase, 298.15 K, bond dissociation enthalpies in kcal/mol, from a machine-learned potential, ±0.5 kcal/mol)

C#Cc1ncn[nH]1 + Cl (hydrogen chloride) → C#CCl (chloroacetylene) + c1nc[nH]n1; broken C-C in C#Cc1ncn[nH]1 143.5, Cl-H in Cl (hydrogen chloride) 103.0; formed C-Cl in C#CCl (chloroacetylene) 109.6, C-H in c1nc[nH]n1 118.5; ΔH 246.5 - 228.1 = 18.4 kcal/mol

CC(C)C(=O)C=CCO + CCl (chloromethane) → CC(O)C=CC(=O)C(C)C + Cl (hydrogen chloride); broken C-H in CC(C)C(=O)C=CCO 67.1, C-Cl in CCl (chloromethane) 83.6; formed C-C in CC(O)C=CC(=O)C(C)C 59.1, H-Cl in Cl (hydrogen chloride) 103.0; ΔH 150.7 - 162.1 = -11.4 kcal/mol

CSc1nc(C(C)C)co1 + [H][H] (hydrogen) → C (methane) + CCc1coc(SC)n1; broken C-C in CSc1nc(C(C)C)co1 77.5, H-H in [H][H] (hydrogen) 104.1; formed C-H in C (methane) 104.7, C-H in CCc1coc(SC)n1 87.9; ΔH 181.6 - 192.6 = -11.0 kcal/mol